Bond lengths and angles, computed (isolated molecules, atoms numbered as in the SMILES, hydrogens last):

**NN[C@@H]1CC[C@@H]2CCC[C@H](CS[C@H]3C[C@H]4CC[C@H]4C3)[C@@H]2CN1**

bond     length (Å)
N1-N2    1.428
N2-C3    1.461
C3-C4    1.518
C4-C5    1.521
C5-C6    1.531
C6-C7    1.527
C7-C8    1.527
C8-C9    1.527
C9-C10   1.533
C10-C11  1.527
C11-S12  1.811
S12-C13  1.804
C13-C14  1.538
C14-C15  1.535
C15-C16  1.552
C16-C17  1.547
C17-C18  1.543
C18-C19  1.529
C10-C20  1.540
C20-C21  1.551
C21-N22  1.456
N22-C3   1.446
C20-C6   1.536
C19-C13  1.529
C18-C15  1.556

angle       value (degrees)
N1-N2-C3    110.4
N2-C3-C4    109.5
N2-C3-N22   106.1
C4-C3-N22   113.4
C3-C4-C5    113.4
C4-C5-C6    118.3
C5-C6-C7    115.4
C5-C6-C20   114.9
C7-C6-C20   111.4
C6-C7-C8    109.6
C7-C8-C9    111.7
C8-C9-C10   112.3
C9-C10-C11  109.8
C9-C10-C20  111.2

**CCc1ccc2c(C(N)=O)c[nH]c2c1**

bond     length (Å)
C1-C2    1.528
C2-C3    1.505
C3:C4    1.410
C4:C5    1.382
C5:C6    1.404
C6:C7    1.442
C7-C8    1.472
C8-N9    1.371
C8=O10   1.219
C7:C11   1.370
C11:N12  1.365
N12:C13  1.377
C13:C14  1.394
C14:C3   1.385
C13:C6   1.410

angle      value (degrees)
C1-C2-C3   112.1
C2-C3-C4   119.7
C2-C3-C14  120.9
C4-C3-C14  119.4
C3-C4-C5   122.3
C4-C5-C6   119.1
C5-C6-C7   135.5
C5-C6-C13  118.0
C7-C6-C13  106.5
C6-C7-C8   131.4
C6-C7-C11  106.8
C8-C7-C11  121.8
C7-C8-N9   115.6
C7-C8-O10  122.5

**CB(C)CC(C)(C)C**

bond   length (Å)
C1-B2  1.569
B2-C3  1.571
B2-C4  1.580
C4-C5  1.550
C5-C6  1.528
C5-C7  1.527
C5-C8  1.527

angle     value (degrees)
C1-B2-C3  118.4
C1-B2-C4  119.5
C3-B2-C4  122.1
B2-C4-C5  114.9
C4-C5-C6  110.2
C4-C5-C7  111.0
C4-C5-C8  108.7
C6-C5-C7  109.3
C6-C5-C8  108.9
C7-C5-C8  108.7

**c1noc([C@@H](CC[C@@H]2CCCCN2)O[C@@H]2CCCCOC2)n1**

bond     length (Å)
C1:N2    1.300
N2:O3    1.403
O3:C4    1.337
C4-C5    1.502
C5-C6    1.527
C6-C7    1.536
C7-C8    1.537
C8-C9    1.529
C9-C10   1.526
C10-C11  1.524
C11-C12  1.520
C12-N13  1.461
C5-O14   1.401
O14-C15  1.426
C15-C16  1.518
C16-C17  1.527
C17-C18  1.529
C18-C19  1.525
C19-O20  1.419
O20-C21  1.410
C4:N22   1.297
N22:C1   1.374
N13-C8   1.464
C21-C15  1.527

angle      value (degrees)
N2-C1-N22  115.5
C1-N2-O3   102.8
N2-O3-C4   106.5
O3-C4-C5   116.9
O3-C4-N22  113.7
C5-C4-N22  129.3
C4-C5-C6   110.6
C4-C5-O14  111.5
C6-C5-O14  107.3
C5-C6-C7   114.1
C6-C7-C8   112.5
C7-C8-C9   112.6
C7-C8-N13  114.0
C9-C8-N13  108.3

**c1noc([C@@H](CC[C@H]2CCCCN2)O[C@H]2CCCCOC2)n1**

bond     length (Å)
C1:N2    1.301
N2:O3    1.401
O3:C4    1.336
C4-C5    1.501
C5-C6    1.518
C6-C7    1.526
C7-C8    1.524
C8-C9    1.528
C9-C10   1.525
C10-C11  1.525
C11-C12  1.525
C12-N13  1.461
C5-O14   1.412
O14-C15  1.435
C15-C16  1.526
C16-C17  1.530
C17-C18  1.524
C18-C19  1.516
C19-O20  1.423
O20-C21  1.407
C4:N22   1.298
N22:C1   1.374
N13-C8   1.463
C21-C15  1.534

angle      value (degrees)
N2-C1-N22  115.3
C1-N2-O3   103.0
N2-O3-C4   106.5
O3-C4-C5   118.5
O3-C4-N22  113.6
C5-C4-N22  127.9
C4-C5-C6   111.9
C4-C5-O14  111.0
C6-C5-O14  107.5
C5-C6-C7   113.5
C6-C7-C8   114.7
C7-C8-C9   111.3
C7-C8-N13  110.0
C9-C8-N13  112.9

**C[S@@](=O)N[C@@H](Oc1ccccc1)C(=O)O**

bond     length (Å)
C1-S2    1.790
S2=O3    1.474
S2-N4    1.695
N4-C5    1.443
C5-O6    1.405
O6-C7    1.374
C7:C8    1.390
C8:C9    1.395
C9:C10   1.387
C10:C11  1.393
C11:C12  1.385
C5-C13   1.529
C13=O14  1.203
C13-O15  1.332
C12:C7   1.394

angle       value (degrees)
C1-S2-O3    105.1
C1-S2-N4    96.4
O3-S2-N4    109.9
S2-N4-C5    116.1
N4-C5-O6    113.7
N4-C5-C13   108.8
O6-C5-C13   113.2
C5-O6-C7    120.0
O6-C7-C8    125.3
O6-C7-C12   114.4
C8-C7-C12   120.4
C7-C8-C9    119.0
C8-C9-C10   121.1
C9-C10-C11  119.3